Isomers (calculated, isolated molecules, 298.15 K, ±0.012 eV)

C15H16O2:

isomer	relative enthalpy (eV)
CC(=O)O[C@@H]1C=C[C@@H](c2ccc(C)cc2)C=C1	0.006
CC(=O)O[C@@H]1C=C[C@H](c2ccc(C)cc2)C=C1	0.000

C12H18N4O2S:

isomer	relative enthalpy (eV)
C=C[C@H]1C[C@H]2NC[C@@H]2C[C@@]1(N)S(=O)(=O)c1cn[nH]c1	0.447
C=C[C@H]1C[C@H]2NC[C@@H]2C[C@]1(N)S(=O)(=O)c1cn[nH]c1	0.380
C=C[C@H]1C[C@H]2NC[C@H]2C[C@]1(N)S(=O)(=O)c1cn[nH]c1	0.029
C=C[C@H]1C[C@H]2NC[C@H]2C[C@@]1(N)S(=O)(=O)c1cn[nH]c1	0.000